Bond dissociation enthalpy by substituent (calculated, isolated molecules, 298.15 K, machine-learned potential, ±0.6 kcal/mol)

substituent	molecule	product	bond dissociation enthalpy (kcal/mol)
isopropyl	CC(C)c1cccc(NCC(C)(C)C)c1	CC(C)c1[c]c(NCC(C)(C)C)ccc1 + [H]	111.3
methoxy	COc1cccc(NCC(C)(C)C)c1	COc1[c]c(NCC(C)(C)C)ccc1 + [H]	112.3
bromo	CC(C)(C)CNc1cccc(Br)c1	CC(C)(C)CNc1[c]c(Br)ccc1 + [H]	113.2
hydroxy	CC(C)(C)CNc1cccc(O)c1	CC(C)(C)CNc1[c]c(O)ccc1 + [H]	113.5
fluoro	CC(C)(C)CNc1cccc(F)c1	CC(C)(C)CNc1[c]c(F)ccc1 + [H]	114.8